## Enthalpies of isomers (calculated, gas phase, 298.15 K, ±1 kJ/mol)

### C13H11N

isomer	enthalpy above the lowest of these (kJ/mol)
N#C/C=C/C=C\C=C/c1ccccc1	17.7
N#C/C=C/C=C/C=C\c1ccccc1	10.5
N#C/C=C/C=C\C=C\c1ccccc1	6.8
N#C/C=C/C=C/C=C/c1ccccc1	0.0

### C11H16O3

isomer	enthalpy above the lowest of these (kJ/mol)
CC(=O)C[C@H]1CCC=C[C@H]1CC(=O)O	3.6
CC(=O)C[C@H]1CCC=C[C@@H]1CC(=O)O	0.0

### C12H14O2S

isomer	enthalpy above the lowest of these (kJ/mol)
C=Cc1cccc(/C=C\CS(C)(=O)=O)c1	3.8
C=Cc1cccc(/C=C/CS(C)(=O)=O)c1	0.0